# Bond strengths, calculated (isolated molecules, 298.15 K, from a machine-learned potential, ±2 kJ/mol)

## COP(=O)(OC)c1ncccc1S

bond  radicals formed                                  bond dissociation enthalpy (kJ/mol)
S-H   COP(=O)(OC)c1ncccc1[S] + [H] (hydrogen atom)     358.1
C-S   COP(=O)(OC)c1[c]cccn1 + [SH] (sulfanyl radical)  377.7
C-O   [CH3] (methyl radical) + COP([O])(=O)c1ncccc1S   387.4
C-P   CO[P](=O)OC + Sc1[c]nccc1                        404.1
C-H   [CH2]OP(=O)(OC)c1ncccc1S + [H] (hydrogen atom)   417.9
C-H   COP(=O)(OC)c1n[c]ccc1S + [H] (hydrogen atom)     451.6
O-P   C[O] (methoxy radical) + CO[P](=O)c1ncccc1S      461.2
C-H   COP(=O)(OC)c1ncc[c]c1S + [H] (hydrogen atom)     471.3
C-H   COP(=O)(OC)c1nc[c]cc1S + [H] (hydrogen atom)     472.9

## CC(C)N1CC(C(F)(F)F)CC1=O

bond  radicals formed                                     bond dissociation enthalpy (kJ/mol)
C-C   [CH3] (methyl radical) + C[CH]N1CC(C(F)(F)F)CC1=O   350.3
C-H   CC(C)N1[CH]C(C(F)(F)F)CC1=O + [H] (hydrogen atom)   384.0
C-N   C[CH]C (isopropyl radical) + O=C1CC(C(F)(F)F)C[N]1  397.3
C-H   C[C](C)N1CC(C(F)(F)F)CC1=O + [H] (hydrogen atom)    397.8
C-H   CC(C)N1CC(C(F)(F)F)[CH]C1=O + [H] (hydrogen atom)   404.0
C-C   CC(C)N1C[CH]CC1=O + F[C](F)F                        410.8
C-H   CC(C)N1C[C](C(F)(F)F)CC1=O + [H] (hydrogen atom)    414.6
C-H   [CH2]C(C)N1CC(C(F)(F)F)CC1=O + [H] (hydrogen atom)  426.7
C-F   CC(C)N1CC([C](F)F)CC1=O + [F] (fluorine atom)       534.3